Conformers (calculated, isolated molecules, atoms numbered as in the SMILES, hydrogens last, ±0.4 kJ/mol):

O=C(CF)C(=O)c1ccc([N+](=O)[O-])cc1

conformer	shape	energy above the lowest (kJ/mol)
1	O1-C2-C3-F4 -4°; O1-C2-C5-O6 -159°; C2-C5-C7-C8 15°; C9-C10-N11-O12 2°	0.00
2	O1-C2-C3-F4 -145°; O1-C2-C5-O6 -126°; C2-C5-C7-C8 6°; C9-C10-N11-O12 0°	1.85

O=C(CF)C(=O)c1ccccc1

conformer	shape	energy above the lowest (kJ/mol)
1	O1-C2-C3-F4 -6°; O1-C2-C5-O6 -155°; C2-C5-C7-C8 -168°	0.00
2	O1-C2-C3-F4 -146°; O1-C2-C5-O6 -123°; C2-C5-C7-C8 6°	2.17

O=C(CO)C(=O)C1CCC1

conformer	shape	energy above the lowest (kJ/mol)
1	O1-C2-C3-O4 1°; C2-C3-O4-H13 -1°; O1-C2-C5-O6 179°; C2-C5-C7-C8 -76°; hydrogen bond O4-H···O1 2.06 Å	0.00
2	O1-C2-C3-O4 0°; C2-C3-O4-H13 0°; O1-C2-C5-O6 178°; C2-C5-C7-C8 -179°; hydrogen bond O4-H···O1 2.06 Å	1.44
3	O1-C2-C3-O4 139°; C2-C3-O4-H13 67°; O1-C2-C5-O6 160°; C2-C5-C7-C8 -177°; hydrogen bond O4-H···O6 2.14 Å	7.77
4	O1-C2-C3-O4 -140°; C2-C3-O4-H13 -66°; O1-C2-C5-O6 -160°; C2-C5-C7-C8 178°; hydrogen bond O4-H···O6 2.12 Å	9.08

O=C(CO)C(=O)CO

conformer	shape	energy above the lowest (kJ/mol)
1	O1-C2-C3-O4 0°; C2-C3-O4-H11 0°; O1-C2-C5-O6 177°; C2-C5-C7-O8 -180°; C5-C7-O8-H14 0°; hydrogen bond O4-H···O1 2.08 Å; hydrogen bond O8-H···O6 2.08 Å	0.00
2	O1-C2-C3-O4 -136°; C2-C3-O4-H11 -69°; O1-C2-C5-O6 -164°; C2-C5-C7-O8 -178°; C5-C7-O8-H14 -1°; hydrogen bond O4-H···O6 2.19 Å; hydrogen bond O8-H···O6 2.08 Å	8.82
3	O1-C2-C3-O4 -145°; C2-C3-O4-H11 -68°; O1-C2-C5-O6 -152°; C2-C5-C7-O8 42°; C5-C7-O8-H14 -67°; hydrogen bond O4-H···O6 2.20 Å; hydrogen bond O8-H···O1 2.19 Å	15.99
4	O1-C2-C3-O4 -126°; C2-C3-O4-H11 -67°; O1-C2-C5-O6 180°; C2-C5-C7-O8 -53°; C5-C7-O8-H14 66°; hydrogen bond O4-H···O6 2.14 Å; hydrogen bond O8-H···O1 2.13 Å	17.78

O=C(CO)C(=O)OC(F)(F)F

conformer	shape	energy above the lowest (kJ/mol)
1	O1-C2-C3-O4 0°; C2-C3-O4-H14 -1°; O1-C2-C5-O6 180°; C2-C5-O7-C8 180°; C5-O7-C8-F9 180°; hydrogen bond O4-H···O1 2.10 Å	0.00
2	O1-C2-C3-O4 -137°; C2-C3-O4-H14 -74°; O1-C2-C5-O6 -157°; C2-C5-O7-C8 -177°; C5-O7-C8-F9 -61°; hydrogen bond O4-H···O6 2.26 Å	8.08
3	O1-C2-C3-O4 0°; C2-C3-O4-H14 -180°; O1-C2-C5-O6 180°; C2-C5-O7-C8 -180°; C5-O7-C8-F9 180°	16.00

O=C(CO)C(=O)c1ccncc1

conformer	shape	energy above the lowest (kJ/mol)
1	O1-C2-C3-O4 3°; C2-C3-O4-H15 -4°; O1-C2-C5-O6 150°; C2-C5-C7-C8 170°; hydrogen bond O4-H···O1 2.06 Å	0.00
2	O1-C2-C3-O4 150°; C2-C3-O4-H15 70°; O1-C2-C5-O6 141°; C2-C5-C7-C8 166°; hydrogen bond O4-H···O6 2.24 Å	5.98